Geometry (computed, gas phase, Å, at the energy minimum):

36
C11H23NSi
H 1.7142 1.3859 -2.2126
C 1.7493 -1.6654 3.1031
H -1.1427 3.2405 -3.4963
H -1.2494 1.6644 -1.5654
C -0.9684 -0.9393 4.2006
N 1.0371 0.8381 -0.3319
H 1.9323 -0.7290 -1.3463
H -2.4675 1.1571 -3.9369
H -0.1615 -2.7211 0.7307
C 0.3992 1.2880 0.7953
H -1.9913 -0.6253 3.9865
Si 0.0315 -1.0825 2.6246
H 1.0252 2.6889 -1.2527
H -0.5296 -0.2037 4.8767
H -0.9679 -3.2867 2.1881
H 0.2219 2.3583 0.7448
H 0.3071 -1.1090 -0.7487
C 0.8957 1.6412 -1.5338
C -0.7786 -2.4060 1.5707
C -0.7049 0.1919 -3.0758
C -0.6309 2.2829 -3.5609
H 1.6724 -1.0067 0.3751
C 1.2356 -0.5769 -0.5232
H 2.2293 -0.9364 3.7574
C -0.4261 1.4771 -2.2588
H -1.2812 -0.6023 -2.6062
H 0.2269 -0.2244 -3.4630
H -0.4032 1.3320 2.6421
H -1.7365 -2.0626 1.1776
C 0.0140 0.6344 1.9182
H -1.2514 0.8253 -5.1830
H 1.6893 -2.6128 3.6433
C -1.4004 1.0731 -4.1349
H -1.0141 -1.8929 4.7282
H 0.3207 2.4212 -4.0772
H 2.4039 -1.8173 2.2445

Structure: CN(/C=C\[Si](C)(C)C)CC1CCC1

29
C8H18ClNSi
H -1.0431 -0.1051 0.9324
H -2.5555 1.5865 -0.8178
C 2.5043 -2.4942 0.5452
H 2.4258 -2.3552 1.6240
C -0.5320 -2.7035 0.3113
N -0.4350 1.8567 0.9022
H 0.3039 -1.8209 -2.7153
H 1.2977 -3.2361 -2.3578
H -2.0367 3.2819 -0.8413
H 2.0523 -1.6579 -2.5683
C -1.8011 2.2977 1.0804
H 0.5522 2.8655 -0.6856
C -2.5158 2.5097 -0.2457
H -0.6603 -2.5548 1.3844
H -2.3388 1.5483 1.6611
Si 0.9918 -1.8295 -0.3324
H 2.6336 -3.5603 0.3499
H 1.5115 2.5797 0.7706
C -0.2352 0.5308 0.5824
Cl -4.1962 3.0358 0.0395
H 0.2432 3.8102 0.7878
C 0.8253 -0.0104 -0.0522
C 0.5144 2.8271 0.4091
H 1.6047 0.6579 -0.4074
H -1.8087 3.2258 1.6521
H -1.4363 -2.3552 -0.1905
C 1.1775 -2.1692 -2.1629
H -0.4517 -3.7775 0.1356
H 3.4083 -1.9836 0.2092

Structure: CN(/C=C/[Si](C)(C)C)CCCl

39
C14H23NSi
H -2.1569 0.0405 -2.0571
H 1.9539 -0.3511 -3.0442
C -0.9227 2.4610 -1.9221
C 1.1760 0.3553 -0.5706
H 0.8679 2.8662 -0.7888
H 1.1097 0.9968 0.3018
C -1.7328 2.2632 0.4526
H 1.1810 1.0384 -3.8171
Si 1.2809 -1.7651 1.2532
H 3.7293 -2.0936 1.4921
H -0.1207 -3.7277 0.6520
C 0.6008 2.4020 -1.7392
C 2.8530 -2.7412 1.5402
H 2.8444 -3.2288 2.5168
H 0.2000 0.1301 2.4366
H -1.2204 3.5121 -1.9360
C -2.2141 0.4720 -1.0659
C -1.6553 1.7264 -0.8338
H 1.0985 -0.8933 3.5581
C 1.1225 -0.4396 2.5655
C -0.1709 -2.9388 1.4046
H -1.1878 2.0410 -2.8941
H 1.0787 2.9825 -2.5315
C -2.3456 1.5596 1.4825
H 0.1901 -0.2488 -3.0963
C 1.1110 0.3367 -2.9881
H -3.2543 -1.2112 -0.2382
H -2.3947 1.9889 2.4737
H -1.3081 3.2403 0.6499
H 1.9613 0.2579 2.5414
H 1.3116 -1.6052 -1.3054
H 2.9733 -3.5177 0.7826
N 1.1598 1.0674 -1.7465
C -2.8314 -0.2362 -0.0399
C 1.2825 -0.9820 -0.4160
H -3.3709 -0.2452 2.0388
H -1.1098 -2.4008 1.2637
H -0.1944 -3.4163 2.3860
C -2.8953 0.3042 1.2387

Structure: CN(/C=C/[Si](C)(C)C)CCc1ccccc1